**Conformers of C[S@](=O)C[C@H](N)C#N (computed, isolated molecules, atoms numbered as in the SMILES, hydrogens last, machine-learned potential, ±0.4 kJ/mol)**

| conformer | shape | energy above the lowest (kJ/mol) |
| --- | --- | --- |
| 1 | C1-S2-C4-C5 168°; S2-C4-C5-N6 -80°; C4-C5-N6-H15 58°; hydrogen bond N6-H···O3 2.13 Å | 0.0 |
| 2 | C1-S2-C4-C5 91°; S2-C4-C5-N6 67°; C4-C5-N6-H15 174°; hydrogen bond N6-H···O3 2.08 Å | 1.3 |
| 3 | C1-S2-C4-C5 79°; S2-C4-C5-N6 -84°; C4-C5-N6-H15 -74° | 1.3 |
| 4 | C1-S2-C4-C5 171°; S2-C4-C5-N6 -169°; C4-C5-N6-H15 171° | 2.6 |
| 5 | C1-S2-C4-C5 170°; S2-C4-C5-N6 -74°; C4-C5-N6-H15 -68°; hydrogen bond N6-H···O3 2.17 Å | 3.2 |